# Conformers of C#CC[C@H](F)C(=C)C, calculated (isolated molecules, atoms numbered as in the SMILES, hydrogens last, ±0.4 kJ/mol)

{"conformer": "1", "shape": "C2-C3-C4-F5 -178°; C3-C4-C6-C7 -122°", "relative_energy_kj_per_mol": 0.0}
{"conformer": "2", "shape": "C2-C3-C4-F5 -65°; C3-C4-C6-C7 -113°", "relative_energy_kj_per_mol": 3.2}
{"conformer": "3", "shape": "C2-C3-C4-F5 -166°; C3-C4-C6-C7 -3°", "relative_energy_kj_per_mol": 3.8}
{"conformer": "4", "shape": "C2-C3-C4-F5 70°; C3-C4-C6-C7 121°", "relative_energy_kj_per_mol": 3.8}
{"conformer": "5", "shape": "C2-C3-C4-F5 -159°; C3-C4-C6-C7 113°", "relative_energy_kj_per_mol": 4.7}